Heats of reaction (computed, gas phase, 298.15 K, ±0.02 to 0.05 eV)

| reaction | type | ΔH (eV) |
| --- | --- | --- |
| C=CC(SC=Cc1ccncc1)C(=O)O + bromine, BrBr -> O=C(O)C(SC=Cc1ccncc1)C(Br)CBr | addition of bromine to the C=C bond | -1.207 |
| C=CC(SC=Cc1ccncc1)C(=O)O + hydrogen peroxide, OO -> C=CC(C(=O)O)S(=O)C=Cc1ccncc1 + water, O | oxidation of the sulfur atom with hydrogen peroxide | -2.112 |
| C=CC(SC=Cc1ccncc1)C(=O)O + hydrogen bromide, Br -> C=CC(SC(Br)Cc1ccncc1)C(=O)O | addition of hydrogen bromide to the C=C bond | -0.563 |
| C=CC(SC=Cc1ccncc1)C(=O)O + hydrogen, [H][H] -> CCC(SC=Cc1ccncc1)C(=O)O | hydrogenation of the C=C bond | -1.399 |
| C=CC(SC=Cc1ccncc1)C(=O)O + methylamine, CN -> C=CC(SC=Cc1ccncc1)C(=O)NC + water, O | condensation of the acid with methylamine | -0.357 |
| C=CC(SC=Cc1ccncc1)C(=O)O + chlorine, ClCl -> C=CC(SC=Cc1ccnc(Cl)c1)C(=O)O + hydrogen chloride, Cl | chlorination of the aromatic ring | -1.334 |
| C=CC(SC=Cc1ccncc1)C(=O)O + water, O -> C=CC(SCC(O)c1ccncc1)C(=O)O | addition of water to the C=C bond | -0.341 |
| C=CC(SC=Cc1ccncc1)C(=O)O + methane, C -> C=CCSC=Cc1ccncc1 + acetic acid, CC(=O)O | exchange of groups with methane | 0.004 |
| CCOc1nscc1OC(=O)c1cnc([N+](=O)[O-])nc1 + nitric acid, O[N+](=O)[O-] -> CCOc1nscc1OC(=O)c1cnc([N+](=O)[O-])nc1[N+](=O)[O-] + water, O | nitration of the aromatic ring with nitric acid | -0.786 |
| CCOc1nscc1OC(=O)c1cnc([N+](=O)[O-])nc1 + methane, C -> CCOc1nscc1OC=O + Cc1cnc([N+](=O)[O-])nc1 | exchange of groups with methane | 0.311 |
| CCOc1nscc1OC(=O)c1cnc([N+](=O)[O-])nc1 + chlorine, ClCl -> CCOc1nscc1OC(=O)c1cnc([N+](=O)[O-])nc1Cl + hydrogen chloride, Cl | chlorination of the aromatic ring | -1.069 |
| CCOc1nscc1OC(=O)c1cnc([N+](=O)[O-])nc1 + 3 hydrogen, [H][H] -> CCOc1nscc1OC(=O)c1cnc(N)nc1 + 2 water, O | reduction of the nitro group with hydrogen | -5.631 |
| CCOc1nscc1OC(=O)c1cnc([N+](=O)[O-])nc1 + chlorine, ClCl -> CCOc1nsc(Cl)c1OC(=O)c1cnc([N+](=O)[O-])nc1 + hydrogen chloride, Cl | chlorination of the aromatic ring | -1.054 |
| CCOc1nscc1OC(=O)c1cnc([N+](=O)[O-])nc1 + chlorine, ClCl -> CC(Cl)Oc1nscc1OC(=O)c1cnc([N+](=O)[O-])nc1 + hydrogen chloride, Cl | chlorination of a saturated carbon | -1.327 |
| CCOc1nscc1OC(=O)c1cnc([N+](=O)[O-])nc1 + nitric acid, O[N+](=O)[O-] -> CCOc1nsc([N+](=O)[O-])c1OC(=O)c1cnc([N+](=O)[O-])nc1 + water, O | nitration of the aromatic ring with nitric acid | -0.861 |
| CCOc1nscc1OC(=O)c1cnc([N+](=O)[O-])nc1 + methane, C -> ethane, CC + COc1nscc1OC(=O)c1cnc([N+](=O)[O-])nc1 | exchange of groups with methane | 0.262 |
| OCC=NCCO + chlorine, ClCl -> OCCN=CC(O)Cl + hydrogen chloride, Cl | chlorination of a saturated carbon | -1.375 |
| OCC=NCCO -> O=CC=NCCO + hydrogen, [H][H] | loss of hydrogen from the alcohol | 0.883 |
| OCC=NCCO + methane, C -> CC=NCCO + methanol, CO | exchange of groups with methane | 0.276 |
| OCC=NCCO + hydrogen, [H][H] -> OCCNCCO | hydrogenation of the C=N bond | -0.852 |
| OCC=NCCO -> O=CCN=CCO + hydrogen, [H][H] | loss of hydrogen from the alcohol | 0.875 |
| OCC=NCCO + chlorine, ClCl -> OCC=NC(Cl)CO + hydrogen chloride, Cl | chlorination of a saturated carbon | -1.383 |
| OCC=NCCO + methane, C -> C=NCCO + ethanol, CCO | exchange of groups with methane | 0.408 |
| OCC=NCCO -> C=CN=CCO + water, O | loss of water | 0.283 |
| Nc1ccc2cccc(C=O)c2c1 + chlorine, ClCl -> Nc1ccc2c(Cl)ccc(C=O)c2c1 + hydrogen chloride, Cl | chlorination of the aromatic ring | -1.270 |
| Nc1ccc2cccc(C=O)c2c1 + hydroxylamine, NO -> Nc1ccc2cccc(C=NO)c2c1 + water, O | oxime formation | -0.482 |
| Nc1ccc2cccc(C=O)c2c1 + nitric acid, O[N+](=O)[O-] -> Nc1ccc2c([N+](=O)[O-])ccc(C=O)c2c1 + water, O | nitration of the aromatic ring with nitric acid | -1.116 |
| Nc1ccc2cccc(C=O)c2c1 + chlorine, ClCl -> Nc1cc(Cl)c2cccc(C=O)c2c1 + hydrogen chloride, Cl | chlorination of the aromatic ring | -1.251 |
| Nc1ccc2cccc(C=O)c2c1 + methylamine, CN -> CN=Cc1cccc2ccc(N)cc12 + water, O | imine formation with methylamine | -0.168 |
| Nc1ccc2cccc(C=O)c2c1 + methane, C -> formaldehyde, C=O + Cc1cccc2ccc(N)cc12 | exchange of groups with methane | 0.548 |
| Nc1ccc2cccc(C=O)c2c1 + water, O -> Nc1ccc2cccc(C(O)O)c2c1 | hydration of the carbonyl group | -0.111 |
| Nc1ccc2cccc(C=O)c2c1 + methanol, CO -> COC(O)c1cccc2ccc(N)cc12 | addition of methanol to the carbonyl group | -0.321 |
| CS(=O)C1C=CCOO1 + hydrogen bromide, Br -> CS(=O)C1OOCCC1Br | addition of hydrogen bromide to the C=C bond | -0.713 |
| CS(=O)C1C=CCOO1 + water, O -> CS(=O)C1CC(O)COO1 | addition of water to the C=C bond | -0.447 |
| CS(=O)C1C=CCOO1 + chlorine, ClCl -> O=S(CCl)C1C=CCOO1 + hydrogen chloride, Cl | chlorination of a saturated carbon | -1.064 |
| CS(=O)C1C=CCOO1 + hydrogen, [H][H] -> CS(=O)C1CCCOO1 | hydrogenation of the C=C bond | -1.205 |
| CS(=O)C1C=CCOO1 + hydrogen chloride, Cl -> CS(=O)C1OOCCC1Cl | addition of hydrogen chloride to the C=C bond | -0.570 |
| CS(=O)C1C=CCOO1 + hydrogen bromide, Br -> CS(=O)C1CC(Br)COO1 | addition of hydrogen bromide to the C=C bond | -0.688 |
| CS(=O)C1C=CCOO1 + water, O -> CS(=O)C1OOCCC1O | addition of water to the C=C bond | -0.553 |
| CS(=O)C1C=CCOO1 + bromine, BrBr -> CS(=O)C1OOCC(Br)C1Br | addition of bromine to the C=C bond | -1.121 |
| C=CC=C(C=O)CN + 1,3-butadiene, C=CC=C -> C=CC1CC=CCC1(C=O)CN | Diels-Alder reaction with 1,3-butadiene | -1.362 |
| C=CC=C(C=O)CN + water, O -> C=CCC(O)(C=O)CN | addition of water to the C=C bond | -0.283 |
| C=CC=C(C=O)CN + methane, C -> ethylene, C=C + CC=C(C=O)CN | exchange of groups with methane | 0.374 |
| C=CC=C(C=O)CN + bromine, BrBr -> C=CC(Br)C(Br)(C=O)CN | addition of bromine to the C=C bond | -0.832 |
| C=CC=C(C=O)CN + methylamine, CN -> C=CC=C(C=NC)CN + water, O | imine formation with methylamine | -0.202 |
| C=CC=C(C=O)CN + hydrogen, [H][H] -> C=CC=C(CN)CO | hydrogenation of the C=O bond | -0.606 |
| C=CC=C(C=O)CN + 1,3-butadiene, C=CC=C -> NCC(C=O)=CC1CC=CCC1 | Diels-Alder reaction with 1,3-butadiene | -1.528 |
| C=CC=C(C=O)CN + hydrogen, [H][H] -> C=CCC(C=O)CN | hydrogenation of the C=C bond | -0.894 |
| CCc1ccc2cc(C(C)C)oc2c1 + chlorine, ClCl -> CC(C)c1cc2ccc(C(C)Cl)cc2o1 + hydrogen chloride, Cl | chlorination of a saturated carbon | -1.302 |
| CCc1ccc2cc(C(C)C)oc2c1 + methane, C -> propane, CCC + CCc1ccc2cc(C)oc2c1 | exchange of groups with methane | 0.177 |
| CCc1ccc2cc(C(C)C)oc2c1 + chlorine, ClCl -> CCc1ccc2cc(C(C)C)oc2c1Cl + hydrogen chloride, Cl | chlorination of the aromatic ring | -1.239 |
| CCc1ccc2cc(C(C)C)oc2c1 + chlorine, ClCl -> CCc1cc(Cl)c2cc(C(C)C)oc2c1 + hydrogen chloride, Cl | chlorination of the aromatic ring | -1.306 |
| CCc1ccc2cc(C(C)C)oc2c1 + nitric acid, O[N+](=O)[O-] -> CCc1cc2oc(C(C)C)cc2cc1[N+](=O)[O-] + water, O | nitration of the aromatic ring with nitric acid | -1.239 |
| CCc1ccc2cc(C(C)C)oc2c1 + nitric acid, O[N+](=O)[O-] -> CCc1ccc2c([N+](=O)[O-])c(C(C)C)oc2c1 + water, O | nitration of the aromatic ring with nitric acid | -1.231 |
| CCc1ccc2cc(C(C)C)oc2c1 + chlorine, ClCl -> CCc1ccc2cc(C(C)(C)Cl)oc2c1 + hydrogen chloride, Cl | chlorination of a saturated carbon | -1.320 |
| O=CC1CCC(C(F)(F)F)CC1 + chlorine, ClCl -> O=CC1CCC(C(F)(F)F)CC1Cl + hydrogen chloride, Cl | chlorination of a saturated carbon | -1.314 |
| O=CC1CCC(C(F)(F)F)CC1 + chlorine, ClCl -> O=CC1CCC(Cl)(C(F)(F)F)CC1 + hydrogen chloride, Cl | chlorination of a saturated carbon | -1.205 |
| O=CC1CCC(C(F)(F)F)CC1 + methanol, CO -> COC(O)C1CCC(C(F)(F)F)CC1 | addition of methanol to the carbonyl group | -0.537 |
| O=CC1CCC(C(F)(F)F)CC1 + hydrogen cyanide, C#N -> N#CC(O)C1CCC(C(F)(F)F)CC1 | addition of hydrogen cyanide to the carbonyl group | -0.597 |
| O=CC1CCC(C(F)(F)F)CC1 + hydroxylamine, NO -> ON=CC1CCC(C(F)(F)F)CC1 + water, O | oxime formation | -0.570 |
| O=CC1CCC(C(F)(F)F)CC1 + hydrogen peroxide, OO -> O=C(O)C1CCC(C(F)(F)F)CC1 + water, O | oxidation of the C(=O)-H group with hydrogen peroxide | -3.841 |
| O=CC1CCC(C(F)(F)F)CC1 + water, O -> OC(O)C1CCC(C(F)(F)F)CC1 | hydration of the carbonyl group | -0.331 |
| O=CC1CCC(C(F)(F)F)CC1 + methane, C -> CC1CCC(C=O)CC1 + fluoroform, FC(F)F | exchange of groups with methane | 0.405 |
| O=C1CCC(C2CO2)N1 + water, O -> O=C1CCC(C(O)CO)N1 | opening of the epoxide with water | -0.990 |
| O=C1CCC(C2CO2)N1 + chlorine, ClCl -> O=C1CCC(Cl)(C2CO2)N1 + hydrogen chloride, Cl | chlorination of a saturated carbon | -1.447 |
| O=C1CCC(C2CO2)N1 + chlorine, ClCl -> O=C1CCC(C2OC2Cl)N1 + hydrogen chloride, Cl | chlorination of a saturated carbon | -1.308 |
| COC(=O)c1cc2cccc(C3CC3)c2[nH]1 + chlorine, ClCl -> COC(=O)c1cc2c(Cl)ccc(C3CC3)c2[nH]1 + hydrogen chloride, Cl | chlorination of the aromatic ring | -1.304 |
| COC(=O)c1cc2cccc(C3CC3)c2[nH]1 + water, O -> methanol, CO + O=C(O)c1cc2cccc(C3CC3)c2[nH]1 | hydrolysis of the C(=O)-O bond | 0.215 |
| COC(=O)c1cc2cccc(C3CC3)c2[nH]1 + chlorine, ClCl -> COC(=O)c1[nH]c2c(C3CC3)cccc2c1Cl + hydrogen chloride, Cl | chlorination of the aromatic ring | -1.130 |
| COC(=O)c1cc2cccc(C3CC3)c2[nH]1 + chlorine, ClCl -> COC(=O)c1cc2cccc(C3(Cl)CC3)c2[nH]1 + hydrogen chloride, Cl | chlorination of a saturated carbon | -1.271 |
| COC(=O)c1cc2cccc(C3CC3)c2[nH]1 + hydrogen, [H][H] -> CCCc1cccc2cc(C(=O)OC)[nH]c12 | opening of the three-membered ring with hydrogen | -1.550 |
| COC(=O)c1cc2cccc(C3CC3)c2[nH]1 + chlorine, ClCl -> O=C(OCCl)c1cc2cccc(C3CC3)c2[nH]1 + hydrogen chloride, Cl | chlorination of a saturated carbon | -1.220 |
| COC(=O)c1cc2cccc(C3CC3)c2[nH]1 + nitric acid, O[N+](=O)[O-] -> COC(=O)c1[nH]c2c(C3CC3)cccc2c1[N+](=O)[O-] + water, O | nitration of the aromatic ring with nitric acid | -1.028 |
| COC(=O)c1cc2cccc(C3CC3)c2[nH]1 + nitric acid, O[N+](=O)[O-] -> COC(=O)c1cc2ccc([N+](=O)[O-])c(C3CC3)c2[nH]1 + water, O | nitration of the aromatic ring with nitric acid | -1.244 |
| CCc1cccnc1P(=O)(O)O + chlorine, ClCl -> CCc1cc(Cl)cnc1P(=O)(O)O + hydrogen chloride, Cl | chlorination of the aromatic ring | -1.215 |
| CCc1cccnc1P(=O)(O)O + nitric acid, O[N+](=O)[O-] -> CCc1cc([N+](=O)[O-])cnc1P(=O)(O)O + water, O | nitration of the aromatic ring with nitric acid | -1.153 |
| CCc1cccnc1P(=O)(O)O + chlorine, ClCl -> CC(Cl)c1cccnc1P(=O)(O)O + hydrogen chloride, Cl | chlorination of a saturated carbon | -1.274 |
| CCc1cccnc1P(=O)(O)O + methane, C -> ethane, CC + Cc1cccnc1P(=O)(O)O | exchange of groups with methane | 0.122 |
| CCc1cccnc1P(=O)(O)O + chlorine, ClCl -> CCc1ccc(Cl)nc1P(=O)(O)O + hydrogen chloride, Cl | chlorination of the aromatic ring | -1.287 |
| CCc1cccnc1P(=O)(O)O + chlorine, ClCl -> O=P(O)(O)c1ncccc1CCCl + hydrogen chloride, Cl | chlorination of a saturated carbon | -1.276 |
| CCc1cccnc1P(=O)(O)O + nitric acid, O[N+](=O)[O-] -> CCc1ccc([N+](=O)[O-])nc1P(=O)(O)O + water, O | nitration of the aromatic ring with nitric acid | -1.194 |
| Nc1ccc2cccc(S)c2c1 + nitric acid, O[N+](=O)[O-] -> Nc1ccc2ccc([N+](=O)[O-])c(S)c2c1 + water, O | nitration of the aromatic ring with nitric acid | -1.200 |
| Nc1ccc2cccc(S)c2c1 + chlorine, ClCl -> Nc1ccc2ccc(Cl)c(S)c2c1 + hydrogen chloride, Cl | chlorination of the aromatic ring | -1.292 |
| Nc1ccc2cccc(S)c2c1 + nitric acid, O[N+](=O)[O-] -> Nc1ccc2c([N+](=O)[O-])ccc(S)c2c1 + water, O | nitration of the aromatic ring with nitric acid | -1.196 |
| Nc1ccc2cccc(S)c2c1 + chlorine, ClCl -> Nc1cc2c(S)cccc2cc1Cl + hydrogen chloride, Cl | chlorination of the aromatic ring | -1.304 |